# Tautomeric equilibria (computed, gas phase, 298.15 K, ±0.013 to 0.03 eV)

tautomer A,tautomer B,ΔH (A to B) (eV),ΔG (A to B) (eV),B at equilibrium (%)
C=C(O)CC(O)c1ccc(N)cc1,CC(=O)CC(O)c1ccc(N)cc1,-0.502,-0.558,>99
CC(O)=CC(O)c1ccc(N)cc1,CC(=O)CC(O)c1ccc(N)cc1,-0.421,-0.455,>99
CC=c1ccc2c(c1)N=C(CO)N=2,C=Cc1ccc2nc(CO)[nH]c2c1,-0.835,-0.829,>99
C=Cc1ccc2[nH]c(CO)nc2c1,C=Cc1ccc2nc(CO)[nH]c2c1,-0.004,-0.006,56
C=C(O)c1cccc(NCC(C)C)c1,CC(=O)c1cccc(NCC(C)C)c1,-0.561,-0.572,>99
N=C1CC=CN1,Nc1ccc[nH]1,-0.305,-0.311,>99
NC1=NC=CC1,Nc1ccc[nH]1,-0.222,-0.255,>99
CSC=C(O)OC=CO,CSCC(=O)OCC=O,-1.394,-1.339,>99
CSC=C(O)OCC=O,CSCC(=O)OCC=O,-1.099,-1.120,>99
CSCC(=O)OC=CO,CSCC(=O)OCC=O,-0.288,-0.288,>99
C=C(O)OCC(=O)F,CC(=O)OCC(=O)F,-1.202,-1.221,>99
CC(=O)OC=C(O)F,CC(=O)OCC(=O)F,-1.014,-1.043,>99
C=C(O)OC=C(O)F,CC(=O)OCC(=O)F,-2.164,-2.187,>99
COC(O)=CN=C(O)OCC(=N)O,COC(=O)CNC(=O)OCC(N)=O,-2.362,-2.342,>99
COC(=O)CNC(=O)OCC(=N)O,COC(=O)CNC(=O)OCC(N)=O,-0.572,-0.534,>99
COC(=O)CNC(=O)OC=C(N)O,COC(=O)CNC(=O)OCC(N)=O,-1.108,-1.074,>99
COC(O)=CNC(=O)OCC(=N)O,COC(=O)CNC(=O)OCC(N)=O,-1.599,-1.592,>99
C=C1N=CC=C(F)N1,Cc1nccc(F)n1,-1.250,-1.257,>99
C=C1N=C(F)C=CN1,Cc1nccc(F)n1,-0.966,-0.982,>99
OC1=C(F)CCC1C(F)(F)F,O=C1C(F)CCC1C(F)(F)F,-0.293,-0.291,>99
OC1=C(C(F)(F)F)CCC1F,O=C1C(F)CCC1C(F)(F)F,-0.191,-0.191,>99
COC(=O)C=C(O)OC(C)CS(C)=O,COC(=O)CC(=O)OC(C)CS(C)=O,-0.434,-0.479,>99
COC(O)=CC(=O)OC(C)CS(C)=O,COC(=O)CC(=O)OC(C)CS(C)=O,-0.443,-0.473,>99
OC1=CC(Br)CCN1C(F)(F)F,O=C1CC(Br)CCN1C(F)(F)F,-0.739,-0.725,>99
C=C(O)C1CCN(N)C1,CC(=O)C1CCN(N)C1,-0.385,-0.447,>99
CC(O)=C1CCN(N)C1,CC(=O)C1CCN(N)C1,-0.407,-0.422,>99